## Conformers, calculated (gas phase, atoms numbered as in the SMILES, hydrogens last, machine-learned potential, ±0.1 kcal/mol)

### c1coc([C@H]2CCN2)c1

conformer	shape	energy above the lowest (kcal/mol)
1	O3-C4-C5-C6 88°	0.00
2	O3-C4-C5-C6 -45°	0.25

### C#CN1C[C@H]1[S@@](C)=O

conformer	shape	energy above the lowest (kcal/mol)
1	C4-C5-S6-C7 150°	0.00
2	C4-C5-S6-C7 20°	5.50

### COC(=O)C1C[C@H]2CC[C@@H]2C1

conformer	shape	energy above the lowest (kcal/mol)
1	C1-O2-C3-O4 1°; O2-C3-C5-C6 -162°	0.00
2	C1-O2-C3-O4 -1°; O2-C3-C5-C6 152°	0.07
3	C1-O2-C3-O4 0°; O2-C3-C5-C6 -69°	0.77

### COC(=O)[C@H]1C[C@@H]2CC[C@@H]2C1

conformer	shape	energy above the lowest (kcal/mol)
1	C1-O2-C3-O4 -1°; O2-C3-C5-C6 138°	0.00
2	C1-O2-C3-O4 0°; O2-C3-C5-C6 -58°	0.70
3	C1-O2-C3-O4 1°; O2-C3-C5-C6 78°	2.45
4	C1-O2-C3-O4 -1°; O2-C3-C5-C6 173°	2.79